# Conformers (computed, gas phase, atoms numbered as in the SMILES, hydrogens last, from a machine-learned potential, ±0.1 kcal/mol)

## COc1cccc2c1ccc1ccncc12

conformer	shape	ΔE (kcal/mol)
1	C1-O2-C3-C4 -1°	0.00
2	C1-O2-C3-C4 -85°	3.25

## COc1cccc2cc(C(N)=O)c(C(F)(F)F)cc12

conformer	shape	ΔE (kcal/mol)
1	C1-O2-C3-C4 0°; C8-C9-C10-N11 -129°; C9-C10-N11-H27 -11°; C9-C13-C14-F15 41°	0.00
2	C1-O2-C3-C4 1°; C8-C9-C10-N11 54°; C9-C10-N11-H27 174°; C9-C13-C14-F15 40°	0.86

## COc1cccc2ccc(CCCc3ccc(B(O)O)nc3)cc12

conformer	shape	ΔE (kcal/mol)
1	C1-O2-C3-C4 1°; C9-C10-C11-C12 67°; C10-C11-C12-C13 59°; C11-C12-C13-C14 61°; C12-C13-C14-C15 63°; hydrogen bond O20-H···N21 2.21 Å	0.00
2	C1-O2-C3-C4 1°; C9-C10-C11-C12 73°; C10-C11-C12-C13 64°; C11-C12-C13-C14 180°; C12-C13-C14-C15 86°; hydrogen bond O20-H···N21 2.22 Å	0.96
3	C1-O2-C3-C4 1°; C9-C10-C11-C12 -74°; C10-C11-C12-C13 -67°; C11-C12-C13-C14 175°; C12-C13-C14-C15 -90°; hydrogen bond O20-H···N21 2.23 Å	1.02
4	C1-O2-C3-C4 1°; C9-C10-C11-C12 -86°; C10-C11-C12-C13 178°; C11-C12-C13-C14 -65°; C12-C13-C14-C15 -74°; hydrogen bond O19-H···N21 2.23 Å	1.38
5	C1-O2-C3-C4 0°; C9-C10-C11-C12 100°; C10-C11-C12-C13 -62°; C11-C12-C13-C14 -180°; C12-C13-C14-C15 86°; hydrogen bond O20-H···N21 2.22 Å	1.42

## COc1cccc2ccc(OC(F)(F)F)nc12

conformer	shape	ΔE (kcal/mol)
1	C1-O2-C3-C4 -1°; C9-C10-O11-C12 -180°; C10-O11-C12-F13 62°	0.00
2	C1-O2-C3-C4 115°; C9-C10-O11-C12 -179°; C10-O11-C12-F13 179°	1.37
3	C1-O2-C3-C4 138°; C9-C10-O11-C12 -175°; C10-O11-C12-F13 59°	1.47
4	C1-O2-C3-C4 0°; C9-C10-O11-C12 0°; C10-O11-C12-F13 180°	2.58

## COc1cccc2cccc(NC(C)=O)c12

conformer	shape	ΔE (kcal/mol)
1	C1-O2-C3-C4 0°; C10-C11-N12-C13 1°; C11-N12-C13-C14 178°	0.00
2	C1-O2-C3-C4 0°; C10-C11-N12-C13 0°; C11-N12-C13-C14 180°	0.07
3	C1-O2-C3-C4 86°; C10-C11-N12-C13 -8°; C11-N12-C13-C14 -179°	1.89
4	C1-O2-C3-C4 87°; C10-C11-N12-C13 -5°; C11-N12-C13-C14 176°	1.91
5	C1-O2-C3-C4 1°; C10-C11-N12-C13 -50°; C11-N12-C13-C14 5°	3.35

## COc1cccc2cnnc(S[C@@H]3CCCC[C@@](F)(C=O)C3)c12

conformer	shape	ΔE (kcal/mol)
1	C1-O2-C3-C4 0°; N10-C11-S12-C13 -1°; C11-S12-C13-C14 -169°; C17-C18-C20-O21 20°	0.00
2	C1-O2-C3-C4 1°; N10-C11-S12-C13 0°; C11-S12-C13-C14 70°; C17-C18-C20-O21 42°	2.34
3	C1-O2-C3-C4 -1°; N10-C11-S12-C13 1°; C11-S12-C13-C14 -159°; C17-C18-C20-O21 24°	3.56
4	C1-O2-C3-C4 -1°; N10-C11-S12-C13 -1°; C11-S12-C13-C14 -75°; C17-C18-C20-O21 66°	4.41
5	C1-O2-C3-C4 71°; N10-C11-S12-C13 -4°; C11-S12-C13-C14 -154°; C17-C18-C20-O21 37°	5.74